# Snake of single atoms of O, O12, computed

Start (Å):
O -0.06 0.01 -0.02
O 0.68 1.10 -0.07
O 1.54 1.68 -0.01
O 2.51 0.81 -0.01
O 3.21 -0.07 0.06
O 3.81 -1.14 -0.00
O 4.89 -1.63 -0.01
O 5.81 -0.76 -0.05
O 6.39 0.29 -0.01
O 7.21 1.27 0.07
O 8.21 1.50 0.01
O 8.97 0.55 -0.12

Relaxed: 6 O2 (oxygen)
Energy released: 954 kcal/mol, ±2%